**Computed effects of one substituent (gas phase, 298.15 K, machine-learned potential, ±0.5 kcal/mol)**

**Bond dissociation enthalpy**

substituent: molecule | product | bond dissociation enthalpy (kcal/mol)
isopropenyl: C=C(C)CBr | C=C(C)[CH]Br + [H] | 87.1
4-nitrophenyl: O=[N+]([O-])c1ccc(CBr)cc1 | O=[N+]([O-])c1ccc([CH]Br)cc1 + [H] | 87.3
4-aminophenyl: Nc1ccc(CBr)cc1 | Nc1ccc([CH]Br)cc1 + [H] | 87.7
4-methylphenyl: Cc1ccc(CBr)cc1 | Cc1ccc([CH]Br)cc1 + [H] | 88.1
phenyl: BrCc1ccccc1 | Br[CH]c1ccccc1 + [H] | 88.2
chloro: ClCBr | Cl[CH]Br + [H] | 96.6
cyclopropyl: BrCC1CC1 | Br[CH]C1CC1 + [H] | 96.7
ethyl: CCCBr | CC[CH]Br + [H] | 98.9
aminomethyl: NCCBr | NC[CH]Br + [H] | 99.2
carboxymethyl: O=C(O)CCBr | O=C(O)C[CH]Br + [H] | 99.3
tert-butyl: CC(C)(C)CBr | CC(C)(C)[CH]Br + [H] | 99.4
methoxymethyl: COCCBr | COC[CH]Br + [H] | 99.8

substituent: molecule | product | bond dissociation enthalpy (kcal/mol)
ethynyl: C#CCOC(=O)CC(N)=O | C#C[CH2] + NC(=O)CC([O])=O | 76.7
cyano: N#CCOC(=O)CC(N)=O | [CH2]C#N + NC(=O)CC([O])=O | 78.0
methylthio: CSCOC(=O)CC(N)=O | [CH2]SC + NC(=O)CC([O])=O | 83.4
silyl: NC(=O)CC(=O)OC[SiH3] | NC(=O)CC([O])=O + [CH2][SiH3] | 84.6
carboxy: NC(=O)CC(=O)OCC(=O)O | NC(=O)CC([O])=O + [CH2]C(=O)O | 85.1
mercapto: NC(=O)CC(=O)OCS | NC(=O)CC([O])=O + [CH2]S | 85.2
acetyl: CC(=O)COC(=O)CC(N)=O | [CH2]C(C)=O + NC(=O)CC([O])=O | 85.6
dihydroxyboryl: NC(=O)CC(=O)OCB(O)O | NC(=O)CC([O])=O + [CH2]B(O)O | 88.4
acetamido: CC(=O)NCOC(=O)CC(N)=O | [CH2]NC(C)=O + NC(=O)CC([O])=O | 88.4
amino: NCOC(=O)CC(N)=O | [CH2]N + NC(=O)CC([O])=O | 89.8
H: COC(=O)CC(N)=O | [CH3] + NC(=O)CC([O])=O | 90.1
methyl: CCOC(=O)CC(N)=O | [CH2]C + NC(=O)CC([O])=O | 92.1

**Proton affinity**

substituent: molecule | product | proton affinity (kcal/mol)
H: O=CCS | [OH+]=CCS | 189.0
hydroxy: O=C(O)CS | OC(=[OH+])CS | 192.3
methoxycarbonyl: COC(=O)C(=O)CS | COC(=O)C(=[OH+])CS | 195.3
allyl: C=CCC(=O)CS | C=CCC(=[OH+])CS | 201.0
benzyl: O=C(CS)Cc1ccccc1 | [OH+]=C(CS)Cc1ccccc1 | 203.5
amino: NC(=O)CS | NC(=[OH+])CS | 207.6
dimethylamino: CN(C)C(=O)CS | CN(C)C(=[OH+])CS | 219.5